**Computed bonds broken and formed (isolated molecules, 298.15 K, bond dissociation enthalpies in kcal/mol, machine-learned potential, ±0.5 kcal/mol)**

CCOc1ccns1 + O (water) -> CCO (ethanol) + Oc1ccns1
Broken: C-O in CCOc1ccns1 60.9, O-H in O (water) 118.6
Formed: C-O in CCO (ethanol) 93.9, O-H in Oc1ccns1 79.3
ΔH = 179.5 - 173.2 = 6.3 kcal/mol